## Vibrations of COC(=O)[C@@]1(C)[C@@H](NOCCc2csnn2)N1/C=C/F, C11H15FN4O3S, computed (isolated molecules, harmonic)

Frequencies (harmonic, cm-1): 16, 36, 38, 56, 62, 71, 75, 97, 124, 150, 158, 163, 182, 206, 210, 232, 256, 272, 303, 317, 324, 374, 407, 415, 430, 467, 510, 522, 559, 576, 619, 628, 632, 668, 778, 787, 793, 806, 843, 854, 872, 877, 905, 920, 922, 952, 984, 1013, 1029, 1044, 1088, 1097, 1116, 1136, 1141, 1149, 1178, 1184, 1192, 1223, 1234, 1244, 1266, 1282, 1293, 1316, 1323, 1323, 1378, 1401, 1415, 1418, 1447, 1468, 1471, 1480, 1494, 1495, 1497, 1506, 1510, 1541, 1732, 1778, 3043, 3051, 3052, 3066, 3090, 3094, 3105, 3128, 3142, 3148, 3150, 3182, 3236, 3265, 3474
Zero-point energy: 168.1 kcal/mol
Entropy at 298.15 K (vibrations below 60 cm^-1 counted as 60): 623.0 J/(mol K)
Rotational constants (GHz): 0.468, 0.233, 0.197